## Reaction enthalpies from bond strengths, calculated (isolated molecules, 298.15 K, bond dissociation enthalpies in kcal/mol, ±0.6 kcal/mol)

C=Cc1cccnc1OC(C)=O + ammonia, N -> CC(=O)ON + 3-vinylpyridine, C=Cc1cccnc1: ΔH 41.1 kcal/mol
  broken: O-C in C=Cc1cccnc1OC(C)=O 97.2, N-H in ammonia, N 107.2
  formed: O-N in CC(=O)ON 57.0, C-H in 3-vinylpyridine, C=Cc1cccnc1 106.3

C=Cc1ncccc1-c1ccccc1 + ammonia, N -> C=Cc1ncccc1-c1ccc(N)cc1 + hydrogen, [H][H]: ΔH 11.5 kcal/mol
  broken: C-H in C=Cc1ncccc1-c1ccccc1 113.0, N-H in ammonia, N 107.2
  formed: C-N in C=Cc1ncccc1-c1ccc(N)cc1 104.6, H-H in hydrogen, [H][H] 104.1